**Bond strengths, computed (isolated molecules, 298.15 K, some bonds left out, from a machine-learned potential, ±2 kJ/mol)**

**CC(C)C1(N(C)[Si](C)(C)C)CNC(O)C1**

| bond | radicals formed | bond dissociation enthalpy (kJ/mol) |
| --- | --- | --- |
| O-H | CC(C)C1(N(C)[Si](C)(C)C)CNC([O])C1 + [H] | 436.2 |
| C-H | [CH2]C(C)C1(N(C)[Si](C)(C)C)CNC(O)C1 + [H] | 422.7 |
| C-H | [CH2][Si](C)(C)N(C)C1(C(C)C)CNC(O)C1 + [H] | 420.0 |
| C-H | CC(C)C1(N(C)[Si](C)(C)C)[CH]C(O)NC1 + [H] | 408.9 |
| N-H | CC(C)C1(N(C)[Si](C)(C)C)C[N]C(O)C1 + [H] | 397.2 |
| C-H | C[C](C)C1(N(C)[Si](C)(C)C)CNC(O)C1 + [H] | 396.1 |
| C-H | CC(C)C1(N(C)[Si](C)(C)C)CN[C](O)C1 + [H] | 389.0 |
| C-O | CC(C)C1(N(C)[Si](C)(C)C)C[CH]NC1 + [OH] | 387.7 |
| N-Si | C[N]C1(C(C)C)CNC(O)C1 + C[Si](C)C | 386.2 |
| C-Si | CC(C)C1(N(C)[Si](C)C)CNC(O)C1 + [CH3] | 378.1 |
| C-H | [CH2]N(C1(C(C)C)CNC(O)C1)[Si](C)(C)C + [H] | 374.0 |
| C-H | CC(C)C1(N(C)[Si](C)(C)C)[CH]NC(O)C1 + [H] | 365.1 |
| C-C | [CH3] + C[CH]C1(N(C)[Si](C)(C)C)CNC(O)C1 | 356.8 |
| C-N | CC(C)[C]1CNC(O)C1 + C[N][Si](C)(C)C | 323.7 |
| C-N | CC(C)C1([N][Si](C)(C)C)CNC(O)C1 + [CH3] | 320.8 |
| C-C | C[CH]C + CN([C]1CNC(O)C1)[Si](C)(C)C | 310.2 |

**COC(=O)c1cccc(C(=O)OCN)c1**

| bond | radicals formed | bond dissociation enthalpy (kJ/mol) |
| --- | --- | --- |
| C-H | COC(=O)c1[c]ccc(C(=O)OCN)c1 + [H] | 481.3 |
| C-H | COC(=O)c1cc[c]c(C(=O)OCN)c1 + [H] | 481.0 |
| C-H | COC(=O)c1[c]c(C(=O)OCN)ccc1 + [H] | 480.2 |
| C-H | COC(=O)c1c[c]cc(C(=O)OCN)c1 + [H] | 474.1 |
| C-C | COC(=O)c1c[c]ccc1 + NCO[C]=O | 451.1 |
| C-C | CO[C]=O + NCOC(=O)c1c[c]ccc1 | 450.9 |
| N-H | COC(=O)c1cccc(C(=O)OC[NH])c1 + [H] | 440.5 |
| C-O | COC(=O)c1cccc([C]=O)c1 + NC[O] | 424.5 |
| C-O | C[O] + NCOC(=O)c1cccc([C]=O)c1 | 422.1 |
| C-H | COC(=O)c1cccc(C(=O)O[CH]N)c1 + [H] | 413.5 |
| C-N | [CH2]OC(=O)c1cccc(C(=O)OC)c1 + [NH2] | 384.8 |
| C-O | COC(=O)c1cccc(C([O])=O)c1 + [CH2]N | 373.0 |
| C-O | [CH3] + NCOC(=O)c1cccc(C([O])=O)c1 | 368.2 |

**OCc1cnc2c(n1)CCCO2**

| bond | radicals formed | bond dissociation enthalpy (kJ/mol) |
| --- | --- | --- |
| C-H | OCc1[c]nc2c(n1)CCCO2 + [H] | 449.3 |
| O-H | [O]Cc1cnc2c(n1)CCCO2 + [H] | 444.0 |
| C-H | OCc1cnc2c(n1)C[CH]CO2 + [H] | 419.9 |
| C-C | [CH2]O + [c]1cnc2c(n1)CCCO2 | 410.6 |
| C-H | OCc1cnc2c(n1)CC[CH]O2 + [H] | 401.8 |
| C-H | OCc1cnc2c(n1)[CH]CCO2 + [H] | 358.8 |
| C-O | [OH] + [CH2]c1cnc2c(n1)CCCO2 | 345.8 |
| C-H | O[CH]c1cnc2c(n1)CCCO2 + [H] | 332.3 |

**ON=CC1CCSC1**

| bond | radicals formed | bond dissociation enthalpy (kJ/mol) |
| --- | --- | --- |
| C-H | ON=[C]C1CCSC1 + [H] | 437.1 |
| C-H | ON=CC1[CH]CSC1 + [H] | 413.4 |
| C-C | [CH]=NO + [CH]1CCSC1 | 398.0 |
| C-H | ON=CC1C[CH]SC1 + [H] | 382.2 |
| C-H | ON=CC1[CH]SCC1 + [H] | 380.5 |
| O-H | [O]N=CC1CCSC1 + [H] | 351.9 |
| C-H | ON=C[C]1CCSC1 + [H] | 348.8 |
| N-O | [OH] + [N]=CC1CCSC1 | 259.2 |